# Isomers, calculated (gas phase, 298.15 K)

## C14H22ClNO3S (±1.3 kJ/mol)

isomer,relative enthalpy (kJ/mol)
O=C(N[C@H]1CCCOC1)[C@]12CCSC[C@]1(Cl)CCCO2,15.2
O=C(N[C@H]1CCCOC1)[C@@]12CCSC[C@@]1(Cl)CCCO2,0.0
O=C(N[C@H]1CCCOC1)[C@]12CCSC[C@@]1(Cl)CCCO2,9.2
O=C(N[C@H]1CCCOC1)[C@@]12CCSC[C@]1(Cl)CCCO2,13.2

## C6H8N2O5S (±1 kJ/mol)

isomer,relative enthalpy (kJ/mol)
CS(=O)(=O)[C@H]1C(=O)NC(=O)[C@@H]1C(N)=O,0.0
CS(=O)(=O)[C@H]1C(=O)NC(=O)[C@H]1C(N)=O,20.4

## C11H10ClNO3 (±1.1 kJ/mol)

isomer,relative enthalpy (kJ/mol)
O=C(O)CCC(=O)/N=C/c1ccc(Cl)cc1,0.0
O=C(O)CCC(=O)/N=C\c1ccc(Cl)cc1,10.8

## C10H16NO3PS (±1.1 kJ/mol)

isomer,relative enthalpy (kJ/mol)
CO[C@]1(C#N)SCC[C@@]1(C(C)=O)[P@@](C)CO,0.0
CO[C@]1(C#N)SCC[C@]1(C(C)=O)[P@](C)CO,7.7
CO[C@]1(C#N)SCC[C@@]1(C(C)=O)[P@](C)CO,9.8
CO[C@]1(C#N)SCC[C@]1(C(C)=O)[P@@](C)CO,13.5

## C18H29N5 (±4 kJ/mol)

isomer,relative enthalpy (kJ/mol)
C[C@H]1CC[C@@H]2CCCC[C@]2(NN)C[C@@H](/N=N/c2ccccn2)C1,73.0
CN[C@H]1CCC[C@H]2[C@@H](/N=C/c3ccccc3)[C@@H](NN)CN(C)[C@@H]21,36.8
Nc1cnn(/C=C/[C@H]2CCC[C@]34CCCCN[C@H]3NCC[C@@H]24)c1,0.0

## C8H11NO2 (±0.9 kJ/mol)

isomer,relative enthalpy (kJ/mol)
C=C(C)[C@H]1C(=O)NC(=O)[C@H]1C,6.7
C=C(C)[C@H]1C(=O)NC(=O)[C@@H]1C,0.0

## C10H14F2O3 (±1 kJ/mol)

isomer,relative enthalpy (kJ/mol)
O=CC(F)(F)[C@H]1OC[C@@]2(O)CCCC[C@@H]12,9.2
O=CC(F)(F)[C@H]1OC[C@@]2(O)CCCC[C@H]12,1.9
O=CC(F)(F)[C@H]1OC[C@]2(O)CCCC[C@H]12,0.0
O=CC(F)(F)[C@H]1OC[C@]2(O)CCCC[C@@H]12,10.6

## C2H3NO (±0.9 kJ/mol)

isomer,relative enthalpy (kJ/mol)
CC#[N+][O-],35.8
O[C@H]1C=N1,0.0